Bonds broken and formed, calculated (isolated molecules, 298.15 K, bond dissociation enthalpies in kJ/mol, machine-learned potential, ±1.9 kJ/mol)

N#CC=CC=C=O + OO → O=C=CO + N#CC=CO: ΔH -167 kJ/mol
  broken: C-C in N#CC=CC=C=O 470, O-O in OO 210
  formed: C-O in O=C=CO 364, C-O in N#CC=CO 483

CC=C=CCCl + O → OCC=C=CCCl + [H][H]: ΔH 94 kJ/mol
  broken: C-H in CC=C=CCCl 373, O-H in O 496
  formed: C-O in OCC=C=CCCl 340, H-H in [H][H] 435